# Reaction thermochemistry, calculated (isolated molecules, 298.15 K, machine-learned potential, ±2 kJ/mol)

{"reaction": "O=C=C(F)C(Cl)CF + Cl (hydrogen chloride) ⇌ O=C=C(F)CCF + ClCl (chlorine)", "heat_of_reaction_kj_per_mol": 115}